# Computed conformers (isolated molecules, atoms numbered as in the SMILES, hydrogens last, ±0.004 eV)

## O=C(N[C@H]1CS[C@H]2CCC[C@H]2C1)c1cccc([N+](=O)[O-])c1

conformer: shape, energy above the lowest (eV)
1: O1-C2-N3-C4 -7°; C2-N3-C4-C5 153°; O1-C2-C13-C14 18°; C16-C17-N18-O19 -179°, 0.000
2: O1-C2-N3-C4 4°; C2-N3-C4-C5 77°; O1-C2-C13-C14 -152°; C16-C17-N18-O19 1°, 0.008
3: O1-C2-N3-C4 -7°; C2-N3-C4-C5 145°; O1-C2-C13-C14 -13°; C16-C17-N18-O19 -2°, 0.014
4: O1-C2-N3-C4 -5°; C2-N3-C4-C5 139°; O1-C2-C13-C14 -16°; C16-C17-N18-O19 -180°, 0.036
5: O1-C2-N3-C4 -1°; C2-N3-C4-C5 153°; O1-C2-C13-C14 -21°; C16-C17-N18-O19 -1°, 0.037

## O=C(N[C@H]1CS[C@H]2CCC[C@@H]2C1)c1cccc([N+](=O)[O-])c1

1: O1-C2-N3-C4 -4°; C2-N3-C4-C5 153°; O1-C2-C13-C14 -20°; C16-C17-N18-O19 -3°; N3 on C4 axial; C8 on C7 equatorial; C10 on C11 equatorial, 0.000
2: O1-C2-N3-C4 -4°; C2-N3-C4-C5 158°; O1-C2-C13-C14 -161°; C16-C17-N18-O19 0°; N3 on C4 axial; C8 on C7 equatorial; C10 on C11 equatorial, 0.021
3: O1-C2-N3-C4 -3°; C2-N3-C4-C5 153°; O1-C2-C13-C14 158°; C16-C17-N18-O19 1°; N3 on C4 axial; C8 on C7 equatorial; C10 on C11 equatorial, 0.032
4: O1-C2-N3-C4 148°; C2-N3-C4-C5 175°; O1-C2-C13-C14 -38°; C16-C17-N18-O19 -177°; N3 on C4 axial; C8 on C7 equatorial; C10 on C11 equatorial, 0.224

## O=C(N[C@H]1CS[C@@H]2CCC[C@H]2C1)c1cccc([N+](=O)[O-])c1

1: O1-C2-N3-C4 -2°; C2-N3-C4-C5 78°; O1-C2-C13-C14 19°; C16-C17-N18-O19 0°; N3 on C4 equatorial; C8 on C7 equatorial; C10 on C11 equatorial, 0.000
2: O1-C2-N3-C4 -3°; C2-N3-C4-C5 151°; O1-C2-C13-C14 -21°; C16-C17-N18-O19 180°; N3 on C4 equatorial; C8 on C7 equatorial; C10 on C11 equatorial, 0.033
3: O1-C2-N3-C4 -2°; C2-N3-C4-C5 78°; O1-C2-C13-C14 -155°; C16-C17-N18-O19 2°; N3 on C4 equatorial; C8 on C7 equatorial; C10 on C11 equatorial, 0.044
4: O1-C2-N3-C4 -5°; C2-N3-C4-C5 159°; O1-C2-C13-C14 -153°; C16-C17-N18-O19 0°; N3 on C4 equatorial; C8 on C7 equatorial; C10 on C11 equatorial, 0.062
5: O1-C2-N3-C4 1°; C2-N3-C4-C5 -64°; O1-C2-C13-C14 22°; C16-C17-N18-O19 2°; N3 on C4 equatorial; C8 on C7 equatorial; C10 on C11 equatorial, 0.064